## Computed enthalpies of isomers (isolated molecules, 298.15 K)

### C12H14O (±0.2 kcal/mol)

| isomer | ΔH relative to the lowest isomer listed (kcal/mol) |
| --- | --- |
| OC/C=C/c1cccc(C2CC2)c1 | 0.0 |
| OC/C=C\c1cccc(C2CC2)c1 | 1.9 |

### C11H12O4 (±0.2 kcal/mol)

| isomer | ΔH relative to the lowest isomer listed (kcal/mol) |
| --- | --- |
| C=C[C@@H](OC(=O)Cc1ccco1)[C@@H]1CO1 | 0.0 |
| C=C[C@@H](OC(=O)Cc1ccco1)[C@H]1CO1 | 0.6 |

### C10H8N2OS (±0.6 kcal/mol)

| isomer | ΔH relative to the lowest isomer listed (kcal/mol) |
| --- | --- |
| NC(=O)c1ccc2ccc(S)cc2n1 | 0.0 |
| NC(=O)c1nc(-c2ccccc2)cs1 | 4.6 |

### C11H20N2O3 (±0.3 kcal/mol)

| isomer | ΔH relative to the lowest isomer listed (kcal/mol) |
| --- | --- |
| COC(=O)[C@@H]1C[C@@H]2NCO[C@]2(C(C)(C)C)N1 | 0.0 |
| COC(=O)[C@@H]1C[C@H]2NCO[C@@]2(C(C)(C)C)N1 | 0.5 |
| COC(=O)[C@@H]1C[C@H]2NCO[C@]2(C(C)(C)C)N1 | 29.8 |
| COC(=O)[C@@H]1C[C@@H]2NCO[C@@]2(C(C)(C)C)N1 | 30.0 |

### C5H10BrNO2 (±0.4 kcal/mol)

| isomer | ΔH relative to the lowest isomer listed (kcal/mol) |
| --- | --- |
| CC(=O)OC[C@@H](N)CBr | 0.0 |
| CN(C)COC(=O)CBr | 13.9 |
| CN(C)CC(=O)OCBr | 19.0 |

### C11H16N2O2 (±0.7 kcal/mol)

| isomer | ΔH relative to the lowest isomer listed (kcal/mol) |
| --- | --- |
| CO[C@@H](N)C(=O)NCc1ccc(C)cc1 | 0.0 |
| COC(=O)c1cccc(NCN(C)C)c1 | 8.9 |

### C5H9NO5S (±0.2 kcal/mol)

| isomer | ΔH relative to the lowest isomer listed (kcal/mol) |
| --- | --- |
| C[S@@](=O)N[C@H](CC(=O)O)C(=O)O | 0.0 |
| C[S@@](=O)N[C@@H](CC(=O)O)C(=O)O | 3.0 |

### C12H15NO2 (±0.2 kcal/mol)

| isomer | ΔH relative to the lowest isomer listed (kcal/mol) |
| --- | --- |
| N#CCC[C@@H](O)[C@H](O)Cc1ccccc1 | 0.0 |
| N#CCC[C@@H](O)[C@@H](O)Cc1ccccc1 | 0.0 |